**Tautomers (computed, gas phase, 298.15 K, from a machine-learned potential, ±0.4 kcal/mol)**

{"tautomer_a": "CC(=NO)C(C)(C)C", "tautomer_b": "CC(N=O)C(C)(C)C", "delta_h_a_to_b_kcal_per_mol": 17.6, "delta_g_a_to_b_kcal_per_mol": 17.4, "b_at_equilibrium": "<1"}
{"tautomer_a": "CC(=NO)C(F)(F)F", "tautomer_b": "CC(N=O)C(F)(F)F", "delta_h_a_to_b_kcal_per_mol": 15.3, "delta_g_a_to_b_kcal_per_mol": 15.4, "b_at_equilibrium": "<1"}
{"tautomer_a": "CC(=NO)C(F)F", "tautomer_b": "CC(N=O)C(F)F", "delta_h_a_to_b_kcal_per_mol": 17.5, "delta_g_a_to_b_kcal_per_mol": 17.8, "b_at_equilibrium": "<1"}
{"tautomer_a": "CC(=NO)C(N)=O", "tautomer_b": "CC(N=O)C(N)=O", "delta_h_a_to_b_kcal_per_mol": 19.7, "delta_g_a_to_b_kcal_per_mol": 19.8, "b_at_equilibrium": "<1"}
{"tautomer_a": "CC(=NO)C(=N)O", "tautomer_b": "CC(N=O)C(N)=O", "delta_h_a_to_b_kcal_per_mol": 8.0, "delta_g_a_to_b_kcal_per_mol": 7.3, "b_at_equilibrium": "<1"}
{"tautomer_a": "CC(N=O)=C(N)O", "tautomer_b": "CC(N=O)C(N)=O", "delta_h_a_to_b_kcal_per_mol": -4.1, "delta_g_a_to_b_kcal_per_mol": -4.2, "b_at_equilibrium": ">99"}
{"tautomer_a": "CC(N=O)C(=N)O", "tautomer_b": "CC(N=O)C(N)=O", "delta_h_a_to_b_kcal_per_mol": -12.7, "delta_g_a_to_b_kcal_per_mol": -12.9, "b_at_equilibrium": ">99"}
{"tautomer_a": "CC(=NO)C1CCC1", "tautomer_b": "CC(N=O)C1CCC1", "delta_h_a_to_b_kcal_per_mol": 17.0, "delta_g_a_to_b_kcal_per_mol": 16.7, "b_at_equilibrium": "<1"}
{"tautomer_a": "CC(=NO)C1CO1", "tautomer_b": "CC(N=O)C1CO1", "delta_h_a_to_b_kcal_per_mol": 17.6, "delta_g_a_to_b_kcal_per_mol": 17.1, "b_at_equilibrium": "<1"}
{"tautomer_a": "CC(=NO)OC(F)(F)F", "tautomer_b": "CC(N=O)OC(F)(F)F", "delta_h_a_to_b_kcal_per_mol": 16.3, "delta_g_a_to_b_kcal_per_mol": 16.8, "b_at_equilibrium": "<1"}
{"tautomer_a": "CC(=NO)S(C)(=O)=O", "tautomer_b": "CC(N=O)S(C)(=O)=O", "delta_h_a_to_b_kcal_per_mol": 15.8, "delta_g_a_to_b_kcal_per_mol": 16.2, "b_at_equilibrium": "<1"}
{"tautomer_a": "CC(=NO)S(C)=O", "tautomer_b": "CC(N=O)S(C)=O", "delta_h_a_to_b_kcal_per_mol": 16.3, "delta_g_a_to_b_kcal_per_mol": 16.0, "b_at_equilibrium": "<1"}
{"tautomer_a": "CC(=NO)[Si](C)(C)C", "tautomer_b": "CC(N=O)[Si](C)(C)C", "delta_h_a_to_b_kcal_per_mol": 15.1, "delta_g_a_to_b_kcal_per_mol": 15.3, "b_at_equilibrium": "<1"}
{"tautomer_a": "CC(=NO)c1ccc(F)cc1", "tautomer_b": "CC(N=O)c1ccc(F)cc1", "delta_h_a_to_b_kcal_per_mol": 18.9, "delta_g_a_to_b_kcal_per_mol": 18.8, "b_at_equilibrium": "<1"}
{"tautomer_a": "CC(=NO)c1ccc([N+](=O)[O-])cc1", "tautomer_b": "CC(N=O)c1ccc([N+](=O)[O-])cc1", "delta_h_a_to_b_kcal_per_mol": 19.2, "delta_g_a_to_b_kcal_per_mol": 19.1, "b_at_equilibrium": "<1"}